**Conformers, calculated (gas phase, atoms numbered as in the SMILES, hydrogens last, from a machine-learned potential, ±0.4 kJ/mol)**

CC[C@@H]1C[C@@H](/C=C\N)OC[C@@H]1C(C)C:

conformer: shape, energy above the lowest (kJ/mol)
1: C1-C2-C3-C4 -60°; C4-C5-C6-C7 84°; C6-C7-N8-H26 155°; C10-C11-C12-C13 -178°; C2 on C3 axial; C6 on C5 equatorial; C12 on C11 equatorial; hydrogen bond N8-H···O9 2.08 Å, 0.00
2: C1-C2-C3-C4 -175°; C4-C5-C6-C7 170°; C6-C7-N8-H26 -23°; C10-C11-C12-C13 74°; C2 on C3 equatorial; C6 on C5 axial; C12 on C11 axial; hydrogen bond N8-H···O9 2.12 Å, 5.71
3: C1-C2-C3-C4 -136°; C4-C5-C6-C7 83°; C6-C7-N8-H26 155°; C10-C11-C12-C13 169°; C2 on C3 axial; C6 on C5 equatorial; C12 on C11 equatorial; hydrogen bond N8-H···O9 2.08 Å, 7.00
4: C1-C2-C3-C4 -60°; C4-C5-C6-C7 83°; C6-C7-N8-H26 155°; C10-C11-C12-C13 89°; C2 on C3 axial; C6 on C5 equatorial; C12 on C11 equatorial; hydrogen bond N8-H···O9 2.08 Å, 8.43
5: C1-C2-C3-C4 -136°; C4-C5-C6-C7 -89°; C6-C7-N8-H26 -22°; C10-C11-C12-C13 168°; C2 on C3 axial; C6 on C5 equatorial; C12 on C11 equatorial, 13.55

CC[C@@H]1C[C@@H](/C=C\N)OC[C@H]1C(C)C:

1: C1-C2-C3-C4 -58°; C4-C5-C6-C7 170°; C6-C7-N8-H26 -159°; C10-C11-C12-C13 -56°; C2 on C3 equatorial; C6 on C5 axial; C12 on C11 equatorial; hydrogen bond N8-H···O9 2.12 Å, 0.00
2: C1-C2-C3-C4 -141°; C4-C5-C6-C7 169°; C6-C7-N8-H26 -159°; C10-C11-C12-C13 -67°; C2 on C3 equatorial; C6 on C5 axial; C12 on C11 equatorial; hydrogen bond N8-H···O9 2.12 Å, 6.07
3: C1-C2-C3-C4 -61°; C4-C5-C6-C7 172°; C6-C7-N8-H26 -159°; C10-C11-C12-C13 -161°; C2 on C3 axial; C6 on C5 equatorial; C12 on C11 axial; hydrogen bond N8-H···O9 2.15 Å, 12.59
4: C1-C2-C3-C4 -161°; C4-C5-C6-C7 171°; C6-C7-N8-H26 -29°; C10-C11-C12-C13 65°; C2 on C3 axial; C6 on C5 equatorial; C12 on C11 axial; hydrogen bond N8-H···O9 2.14 Å, 14.28
5: C1-C2-C3-C4 -72°; C4-C5-C6-C7 134°; C6-C7-N8-H26 -18°; C10-C11-C12-C13 -76°; hydrogen bond N8-H···O9 2.02 Å, 16.48

CC[C@@H]1C[C@@H](/C=N/c2ccccc2C)[C@@H](F)CC[C@H]1NO:

1: C1-C2-C3-C4 -66°; C4-C5-C6-N7 -12°; C6-N7-C8-C9 53°; C18-C19-N20-O21 -77°; C19-N20-O21-H46 128°, 0.00
2: C1-C2-C3-C4 -174°; C4-C5-C6-N7 -118°; C6-N7-C8-C9 52°; C18-C19-N20-O21 -76°; C19-N20-O21-H46 127°, 2.60
3: C1-C2-C3-C4 -48°; C4-C5-C6-N7 -120°; C6-N7-C8-C9 -49°; C18-C19-N20-O21 -67°; C19-N20-O21-H46 127°, 4.04
4: C1-C2-C3-C4 -66°; C4-C5-C6-N7 -1°; C6-N7-C8-C9 54°; C18-C19-N20-O21 74°; C19-N20-O21-H46 -126°, 8.30
5: C1-C2-C3-C4 -50°; C4-C5-C6-N7 -16°; C6-N7-C8-C9 -51°; C18-C19-N20-O21 -170°; C19-N20-O21-H46 123°, 8.30

CC[C@@H]1C[C@@H](/C=N/c2ccccc2C)[C@H](F)CC[C@@H]1NO:

1: C1-C2-C3-C4 -71°; C4-C5-C6-N7 124°; C6-N7-C8-C9 47°; C18-C19-N20-O21 -76°; C19-N20-O21-H46 125°, 0.00
2: C1-C2-C3-C4 -176°; C4-C5-C6-N7 123°; C6-N7-C8-C9 50°; C18-C19-N20-O21 54°; C19-N20-O21-H46 127°, 3.24
3: C1-C2-C3-C4 -60°; C4-C5-C6-N7 12°; C6-N7-C8-C9 -48°; C18-C19-N20-O21 157°; C19-N20-O21-H46 127°, 6.07
4: C1-C2-C3-C4 -60°; C4-C5-C6-N7 -101°; C6-N7-C8-C9 -52°; C18-C19-N20-O21 176°; C19-N20-O21-H46 -125°, 7.81
5: C1-C2-C3-C4 -161°; C4-C5-C6-N7 86°; C6-N7-C8-C9 56°; C18-C19-N20-O21 160°; C19-N20-O21-H46 128°, 14.78

CC[C@@H]1C[C@@H](/C=N\c2ccccc2C)[C@@H](F)CC[C@@H]1NO:

1: C1-C2-C3-C4 -171°; C4-C5-C6-N7 -86°; C6-N7-C8-C9 97°; C18-C19-N20-O21 -47°; C19-N20-O21-H46 -125°, 0.00
2: C1-C2-C3-C4 -168°; C4-C5-C6-N7 -106°; C6-N7-C8-C9 79°; C18-C19-N20-O21 169°; C19-N20-O21-H46 -126°, 5.50
3: C1-C2-C3-C4 -173°; C4-C5-C6-N7 -138°; C6-N7-C8-C9 72°; C18-C19-N20-O21 -57°; C19-N20-O21-H46 -129°, 8.43
4: C1-C2-C3-C4 58°; C4-C5-C6-N7 -85°; C6-N7-C8-C9 93°; C18-C19-N20-O21 -43°; C19-N20-O21-H46 -125°, 14.59

CC[C@@H]1C[C@@H](/C=N\c2ccccc2C)[C@@H](F)CC[C@H]1NO:

1: C1-C2-C3-C4 -169°; C4-C5-C6-N7 -90°; C6-N7-C8-C9 92°; C18-C19-N20-O21 -70°; C19-N20-O21-H46 128°, 0.00
2: C1-C2-C3-C4 -58°; C4-C5-C6-N7 -97°; C6-N7-C8-C9 92°; C18-C19-N20-O21 -59°; C19-N20-O21-H46 -125°, 8.23
3: C1-C2-C3-C4 -169°; C4-C5-C6-N7 -105°; C6-N7-C8-C9 -73°; C18-C19-N20-O21 -162°; C19-N20-O21-H46 -128°, 8.77
4: C1-C2-C3-C4 -174°; C4-C5-C6-N7 -87°; C6-N7-C8-C9 94°; C18-C19-N20-O21 65°; C19-N20-O21-H46 128°, 11.54
5: C1-C2-C3-C4 63°; C4-C5-C6-N7 -148°; C6-N7-C8-C9 80°; C18-C19-N20-O21 59°; C19-N20-O21-H46 126°, 11.98